Computed conformers (isolated molecules, atoms numbered as in the SMILES, hydrogens last, ±0.4 kJ/mol)

c1c2c(cc3c1CCC3)CCCC2:

conformer,shape,energy above the lowest (kJ/mol)
1,differs in other angles,0.0
2,differs in other angles,9.1

COCN(O)[C@@H]1CCC[C@@H](N(C)C/C=N/O)CCS1:

conformer,shape,energy above the lowest (kJ/mol)
1,C1-O2-C3-N4 88°; O2-C3-N4-O5 -75°; C3-N4-O5-H25 83°; C3-N4-C6-C7 54°; C9-C10-N11-C12 49°,0.0
2,C1-O2-C3-N4 -174°; O2-C3-N4-O5 67°; C3-N4-O5-H25 119°; C3-N4-C6-C7 70°; C9-C10-N11-C12 -163°,3.9
3,C1-O2-C3-N4 72°; O2-C3-N4-O5 77°; C3-N4-O5-H25 -98°; C3-N4-C6-C7 75°; C9-C10-N11-C12 -73°,4.0
4,C1-O2-C3-N4 82°; O2-C3-N4-O5 -70°; C3-N4-O5-H25 -124°; C3-N4-C6-C7 -174°; C9-C10-N11-C12 -72°,7.1
5,C1-O2-C3-N4 179°; O2-C3-N4-O5 -70°; C3-N4-O5-H25 -121°; C3-N4-C6-C7 179°; C9-C10-N11-C12 -164°,8.4

COCN(O)[C@@H]1CCC[C@@H](N(C)C/C=N\O)CCS1:

conformer,shape,energy above the lowest (kJ/mol)
1,C1-O2-C3-N4 -72°; O2-C3-N4-O5 174°; C3-N4-O5-H25 68°; C3-N4-C6-C7 76°; C9-C10-N11-C12 -66°,0.0
2,C1-O2-C3-N4 169°; O2-C3-N4-O5 -68°; C3-N4-O5-H25 75°; C3-N4-C6-C7 50°; C9-C10-N11-C12 166°,6.3
3,C1-O2-C3-N4 86°; O2-C3-N4-O5 -83°; C3-N4-O5-H25 117°; C3-N4-C6-C7 -175°; C9-C10-N11-C12 64°; hydrogen bond O16-H···N11 1.78 Å,12.7
4,C1-O2-C3-N4 -171°; O2-C3-N4-O5 67°; C3-N4-O5-H25 -63°; C3-N4-C6-C7 -53°; C9-C10-N11-C12 -165°,13.3
5,C1-O2-C3-N4 -170°; O2-C3-N4-O5 75°; C3-N4-O5-H25 -94°; C3-N4-C6-C7 75°; C9-C10-N11-C12 54°,13.8

COCN(O)[C@@H]1CCC[C@H](N(C)C/C=N/O)CCS1:

conformer,shape,energy above the lowest (kJ/mol)
1,C1-O2-C3-N4 77°; O2-C3-N4-O5 -76°; C3-N4-O5-H25 -122°; C3-N4-C6-C7 -81°; C9-C10-N11-C12 -59°; hydrogen bond O16-H···O2 1.90 Å,0.0
2,C1-O2-C3-N4 71°; O2-C3-N4-O5 -176°; C3-N4-O5-H25 115°; C3-N4-C6-C7 -169°; C9-C10-N11-C12 163°,10.8
3,C1-O2-C3-N4 172°; O2-C3-N4-O5 -61°; C3-N4-O5-H25 50°; C3-N4-C6-C7 -171°; C9-C10-N11-C12 -61°; hydrogen bond O5-H···O2 2.18 Å,11.8
4,C1-O2-C3-N4 -173°; O2-C3-N4-O5 180°; C3-N4-O5-H25 115°; C3-N4-C6-C7 -173°; C9-C10-N11-C12 -54°,16.4
5,C1-O2-C3-N4 121°; O2-C3-N4-O5 -70°; C3-N4-O5-H25 99°; C3-N4-C6-C7 -171°; C9-C10-N11-C12 -54°,16.6

COCN(O)[C@@H]1CCC[C@H](N(C)C/C=N\O)CCS1:

conformer,shape,energy above the lowest (kJ/mol)
1,C1-O2-C3-N4 87°; O2-C3-N4-O5 -75°; C3-N4-O5-H25 82°; C3-N4-C6-C7 53°; C9-C10-N11-C12 -76°; hydrogen bond O16-H···N11 1.80 Å,0.0
2,C1-O2-C3-N4 -177°; O2-C3-N4-O5 -68°; C3-N4-O5-H25 -124°; C3-N4-C6-C7 -174°; C9-C10-N11-C12 -56°,9.7
3,C1-O2-C3-N4 -69°; O2-C3-N4-O5 -177°; C3-N4-O5-H25 -132°; C3-N4-C6-C7 -56°; C9-C10-N11-C12 75°,19.6
4,C1-O2-C3-N4 -71°; O2-C3-N4-O5 -78°; C3-N4-O5-H25 97°; C3-N4-C6-C7 -174°; C9-C10-N11-C12 -51°,20.2
5,C1-O2-C3-N4 64°; O2-C3-N4-O5 -99°; C3-N4-O5-H25 -62°; C3-N4-C6-C7 -167°; C9-C10-N11-C12 -64°,21.1

C=C[C@@H](CO)O/C=C/c1ccc(N)cc1:

conformer,shape,energy above the lowest (kJ/mol)
1,C1-C2-C3-C4 101°; C2-C3-C4-O5 180°; C3-C4-O5-H22 -53°; C2-C3-O6-C7 74°; C3-O6-C7-C8 0°,0.0
2,C1-C2-C3-C4 118°; C2-C3-C4-O5 180°; C3-C4-O5-H22 -52°; C2-C3-O6-C7 71°; C3-O6-C7-C8 -169°,1.5
3,C1-C2-C3-C4 118°; C2-C3-C4-O5 179°; C3-C4-O5-H22 -52°; C2-C3-O6-C7 71°; C3-O6-C7-C8 180°,1.6
4,C1-C2-C3-C4 95°; C2-C3-C4-O5 -64°; C3-C4-O5-H22 58°; C2-C3-O6-C7 74°; C3-O6-C7-C8 -1°,3.9
5,C1-C2-C3-C4 118°; C2-C3-C4-O5 59°; C3-C4-O5-H22 56°; C2-C3-O6-C7 154°; C3-O6-C7-C8 3°,8.5